# Calculated conformers (isolated molecules, atoms numbered as in the SMILES, hydrogens last, ±0.4 kJ/mol)

## N#CCCC(=C=O)C=O

conformer: shape | relative energy (kJ/mol)
- 1: C2-C3-C4-C5 -63°; C3-C4-C5-C6 104°; C4-C5-C8-O9 -1° | 0.00
- 2: C2-C3-C4-C5 179°; C3-C4-C5-C6 110°; C4-C5-C8-O9 1° | 4.90
- 3: C2-C3-C4-C5 54°; C3-C4-C5-C6 67°; C4-C5-C8-O9 -3° | 12.15
- 4: C2-C3-C4-C5 -180°; C3-C4-C5-C6 2°; C4-C5-C8-O9 0° | 13.16
- 5: C2-C3-C4-C5 -63°; C3-C4-C5-C6 88°; C4-C5-C8-O9 178° | 16.33

## N#CCCC(N)=C=O

- 1: C2-C3-C4-C5 63°; C3-C4-C5-N6 58°; C4-C5-N6-H13 -121° | 0.00
- 2: C2-C3-C4-C5 -174°; C3-C4-C5-N6 62°; C4-C5-N6-H13 108° | 1.94
- 3: C2-C3-C4-C5 -51°; C3-C4-C5-N6 85°; C4-C5-N6-H13 144° | 5.28
- 4: C2-C3-C4-C5 -81°; C3-C4-C5-N6 48°; C4-C5-N6-H13 -143° | 11.87